Electron affinities of radicals (calculated, gas phase, 298.15 K, from a machine-learned potential, ±2 kJ/mol):

| radical | anion | electron affinity (kJ/mol) |
| --- | --- | --- |
| CCC=C[CH]C(=O)OC | CCC=C[CH-]C(=O)OC | 158.2 |
| CCCN(C)C(=O)[CH]Cl | CCCN(C)C(=O)[CH-]Cl | 171.9 |
| CS[CH]C(=O)NCF | CS[CH-]C(=O)NCF | 198.6 |
| N#C[C](NC1CO1)C(=O)O | N#C[C-](NC1CO1)C(=O)O | 223.8 |
| C1=C[N]N=C1 | c1cn[n-]c1 | 284.7 |
| CSCC(=O)[N]CF | CSCC(=O)[N-]CF | 312.9 |
| N#CC(NC1CO1)C([O])=O | N#CC(NC1CO1)C(=O)[O-] | 438.7 |